**Electron affinities of radicals, calculated (gas phase, 298.15 K, from a machine-learned potential, ±2 kJ/mol)**

radical,anion,electron affinity (kJ/mol)
Cn1cccc1CC[O],Cn1cccc1CC[O-],216